Computed conformers (gas phase, atoms numbered as in the SMILES, hydrogens last, machine-learned potential, ±0.4 kJ/mol):

CN(CS[C@@H](C#N)[P@](C)C[C@H](O)C1CCCC1)c1nccnn1:

| conformer | shape | relative energy (kJ/mol) |
| --- | --- | --- |
| 1 | C1-N2-C3-S4 69°; N2-C3-S4-C5 83°; C3-S4-C5-C6 59°; S4-C5-P8-C9 -88°; C5-P8-C10-C11 43° | 0.00 |
| 2 | C1-N2-C3-S4 -68°; N2-C3-S4-C5 -64°; C3-S4-C5-C6 77°; S4-C5-P8-C9 55°; C5-P8-C10-C11 -168° | 5.88 |
| 3 | C1-N2-C3-S4 55°; N2-C3-S4-C5 75°; C3-S4-C5-C6 -45°; S4-C5-P8-C9 -69°; C5-P8-C10-C11 -168° | 10.99 |
| 4 | C1-N2-C3-S4 82°; N2-C3-S4-C5 -119°; C3-S4-C5-C6 49°; S4-C5-P8-C9 -74°; C5-P8-C10-C11 -158° | 11.28 |
| 5 | C1-N2-C3-S4 74°; N2-C3-S4-C5 -165°; C3-S4-C5-C6 -55°; S4-C5-P8-C9 169°; C5-P8-C10-C11 -103° | 13.56 |

CN(CS[C@@H]1CCCC[C@@H]2S[C@@H]21)c1nnns1:

| conformer | shape | relative energy (kJ/mol) |
| --- | --- | --- |
| 1 | C1-N2-C3-S4 63°; N2-C3-S4-C5 74°; C3-S4-C5-C6 -91°; C1-N2-C13-N14 -170° | 0.00 |
| 2 | C1-N2-C3-S4 58°; N2-C3-S4-C5 69°; C3-S4-C5-C6 46°; C1-N2-C13-N14 177° | 1.42 |
| 3 | C1-N2-C3-S4 61°; N2-C3-S4-C5 70°; C3-S4-C5-C6 -86°; C1-N2-C13-N14 4° | 6.70 |
| 4 | C1-N2-C3-S4 -61°; N2-C3-S4-C5 -80°; C3-S4-C5-C6 63°; C1-N2-C13-N14 -173° | 9.52 |
| 5 | C1-N2-C3-S4 69°; N2-C3-S4-C5 -173°; C3-S4-C5-C6 71°; C1-N2-C13-N14 -171° | 16.87 |

CN(CS[C@@H]1CCCC[C@@H]2S[C@H]21)c1nnns1:

| conformer | shape | relative energy (kJ/mol) |
| --- | --- | --- |
| 1 | C1-N2-C3-S4 54°; N2-C3-S4-C5 73°; C3-S4-C5-C6 61°; C1-N2-C13-N14 -173° | 0.00 |
| 2 | C1-N2-C3-S4 -70°; N2-C3-S4-C5 -66°; C3-S4-C5-C6 -75°; C1-N2-C13-N14 177° | 4.42 |
| 3 | C1-N2-C3-S4 73°; N2-C3-S4-C5 109°; C3-S4-C5-C6 -165°; C1-N2-C13-N14 -165° | 5.41 |
| 4 | C1-N2-C3-S4 -133°; N2-C3-S4-C5 62°; C3-S4-C5-C6 -165°; C1-N2-C13-N14 6° | 5.59 |

CN(CS[C@@H]1CCCC[C@H]2S[C@@H]12)c1nnns1:

| conformer | shape | relative energy (kJ/mol) |
| --- | --- | --- |
| 1 | C1-N2-C3-S4 62°; N2-C3-S4-C5 68°; C3-S4-C5-C6 -88°; C1-N2-C13-N14 1° | 0.00 |
| 2 | C1-N2-C3-S4 60°; N2-C3-S4-C5 71°; C3-S4-C5-C6 -95°; C1-N2-C13-N14 -170° | 1.74 |
| 3 | C1-N2-C3-S4 -70°; N2-C3-S4-C5 -66°; C3-S4-C5-C6 -70°; C1-N2-C13-N14 -179° | 2.45 |
| 4 | C1-N2-C3-S4 60°; N2-C3-S4-C5 66°; C3-S4-C5-C6 49°; C1-N2-C13-N14 -10° | 7.20 |
| 5 | C1-N2-C3-S4 77°; N2-C3-S4-C5 161°; C3-S4-C5-C6 -174°; C1-N2-C13-N14 12° | 7.26 |